**Bonds broken and formed (calculated, isolated molecules, 298.15 K, bond dissociation enthalpies in kcal/mol, ±0.5 kcal/mol)**

CC(C)CC#CCO + ammonia (N) → methylamine (CN) + CCCC#CCO; broken C-C in CC(C)CC#CCO 90.1, N-H in ammonia (N) 107.2; formed C-N in methylamine (CN) 84.2, C-H in CCCC#CCO 100.1; ΔH 197.3 - 184.3 = 13.0 kcal/mol

CCC#CCC=O + chloromethane (CCl) → CC#CCC=O + chloroethane (CCCl); broken C-C in CCC#CCC=O 124.8, C-Cl in chloromethane (CCl) 83.6; formed C-C in CC#CCC=O 126.2, C-Cl in chloroethane (CCCl) 84.7; ΔH 208.4 - 210.9 = -2.5 kcal/mol

CCC#CCCN + bromine (BrBr) → CCC#CBr + NCCBr; broken C-C in CCC#CCCN 125.3, Br-Br in bromine (BrBr) 46.0; formed C-Br in CCC#CBr 95.5, C-Br in NCCBr 72.3; ΔH 171.3 - 167.8 = 3.5 kcal/mol